**Proton affinities, computed (gas phase, 298.15 K, from a machine-learned potential, ±0.02 eV)**

N#CCC=CCC1CC1:

ion formed: atom, proton affinity (eV)
[NH+]#CCC=CCC1CC1: N, 8.343

N#CCC=CCCO:

N#CCC=CCC[OH2+]: O, 8.675
[NH+]#CCC=CCCO: N, 8.322

N#CCC=CCF:

[NH+]#CCC=CCF: N, 8.289

N#CCC=C[N+](=O)[O-]:

[NH+]#CCC=C[N+](=O)[O-]: N, 7.725

N#CCCC=CBr:

[NH+]#CCCC=CBr: N, 8.314

NC(=O)C=CC[SiH3]:

NC(=[OH+])C=CC[SiH3]: O, 9.292

NC(=O)CC=CC(=O)O:

NC(=[OH+])CC=CC(=O)O: O, 8.897

NC(=O)CC=CC1CC1:

NC(=[OH+])CC=CC1CC1: O, 9.366